Enthalpies of isomers, calculated (gas phase, 298.15 K)

C7H12F3N (±0.009 eV):

isomer: ΔH relative to the lowest isomer listed (eV)
CC(C)(C)[C@@H]1N[C@@H]1C(F)(F)F: 0.258
CC(C)(C)[C@@H]1N[C@H]1C(F)(F)F: 0.000

C15H21F3O4 (±0.04 eV):

C[C@@]1(C(F)(F)F)CC[C@]1(C[C@@H]1CCCC[C@H]1C(=O)O)C(=O)O: 0.000
C#C[C@@H]1CC[C@@](CO)(O[C@@H]2CCCOC2)C[C@@H]1OC(F)(F)F: 3.359